Bonds broken and formed, calculated (gas phase, 298.15 K, bond dissociation enthalpies in kJ/mol, ±3 kJ/mol):

Cc1ccc(CC(=C=O)CC(=O)O)cc1 + chloromethane (CCl) → methane (C) + O=C=C(CC(=O)O)Cc1ccc(CCl)cc1; broken H-C in Cc1ccc(CC(=C=O)CC(=O)O)cc1 374.1, C-Cl in chloromethane (CCl) 349.7; formed H-C in methane (C) 438.0, C-Cl in O=C=C(CC(=O)O)Cc1ccc(CCl)cc1 298.6; ΔH 723.8 - 736.6 = -12.8 kJ/mol